Relaxed molecules: calculated positions (pm); atoms in the order of the SMILES, hydrogens last

## S/C=C/[C@H]1C[C@H]1c1ccco1

atom x y z
S1 -35.2 397.6 91.3
C2 -107.1 239.3 117.7
C3 -85.7 137.6 33.8
C4 -155.4 8.6 45.4
C5 -190.2 -70.2 -78.2
C6 -83.2 -122.0 13.1
C7 57.4 -124.7 -28.7
C8 166.3 -187.6 22.5
C9 277.0 -152.2 -61.4
C10 226.8 -70.6 -156.9
O11 92.8 -52.8 -139.1
H12 -11.4 426.4 219.7
H13 -177.0 230.4 200.0
H14 -14.9 149.2 -47.4
H15 -225.6 1.7 127.4
H16 -284.6 -122.4 -80.7
H17 -157.1 -29.3 -172.5
H18 -109.4 -204.9 77.2
H19 167.4 -251.1 109.3
H20 379.4 -183.6 -51.7
H21 270.0 -19.3 -240.7

## C=CC/C=N/OC(=O)CCC#N

atom x y z
C1 353.6 -310.9 -40.7
C2 275.6 -209.9 -3.0
C3 128.8 -223.4 26.0
C4 48.1 -145.3 -72.5
N5 -20.3 -45.9 -32.0
O6 -86.3 13.1 -143.1
C7 -158.1 124.3 -111.1
O8 -217.8 179.2 -199.3
C9 -156.7 170.4 32.2
C10 -240.9 297.0 46.1
C11 -240.4 344.4 184.3
N12 -238.3 379.9 294.3
H13 314.5 -411.2 -51.6
H14 458.7 -296.1 -60.7
H15 317.4 -110.4 7.0
H16 105.6 -187.1 126.1
H17 100.0 -328.5 19.9
H18 50.5 -171.8 -177.9
H19 -194.2 90.6 96.2
H20 -53.9 187.8 63.4
H21 -343.6 278.0 15.3
H22 -202.5 375.6 -18.6

## CC(C)(C)C[C@](O)(C#N)C(C)(C)C

atom x y z
C1 -218.0 111.4 125.6
C2 -161.6 117.3 -16.4
C3 -99.4 255.0 -40.8
C4 -277.2 99.6 -114.9
C5 -61.0 4.0 -46.7
C6 44.1 -38.0 57.7
O7 -15.9 -119.1 158.1
C8 106.8 78.7 124.8
N9 156.5 167.4 179.9
C10 158.6 -124.2 -4.5
C11 243.4 -41.1 -100.6
C12 98.6 -243.6 -78.7
C13 248.6 -175.8 107.9
H14 -293.3 189.2 138.4
H15 -267.4 15.8 145.0
H16 -141.3 129.3 201.2
H17 -17.1 276.2 26.8
H18 -62.5 262.2 -143.2
H19 -174.9 332.5 -27.1
H20 -328.7 4.8 -98.3
H21 -241.1 100.9 -217.9
H22 -349.6 180.3 -103.6
H23 -117.1 -87.6 -65.6
H24 -10.4 30.0 -139.8
H25 -89.9 -70.8 195.6
H26 186.6 -6.1 -186.7
H27 324.8 -103.0 -138.1
H28 287.5 45.3 -50.9
H29 43.6 -212.9 -167.6
H30 32.1 -300.6 -14.1
H31 179.5 -309.2 -111.0
H32 193.4 -239.4 176.6
H33 330.0 -234.0 64.4
H34 292.5 -93.7 164.6

## Fc1ccc(CC[C@H](S)Cl)cc1

atom x y z
F1 391.8 167.3 -55.9
C2 263.2 140.7 -27.2
C3 165.4 180.4 -116.6
C4 32.8 152.6 -86.1
C5 -2.1 86.1 31.6
C6 -145.9 52.4 60.6
C7 -196.7 -64.5 -24.1
C8 -116.5 -192.1 -5.2
S9 -178.7 -316.5 -119.4
Cl10 -125.7 -247.7 165.6
C11 99.6 48.0 119.1
C12 233.1 75.1 90.6
H13 193.4 232.2 -207.1
H14 -44.7 183.4 -155.1
H15 -157.6 28.5 166.2
H16 -209.0 139.0 39.9
H17 -190.4 -38.3 -129.9
H18 -301.3 -85.0 -1.1
H19 -10.9 -174.9 -23.5
H20 -86.4 -409.2 -91.3
H21 74.2 -3.7 210.7
H22 312.4 46.3 157.9